**Enthalpies of isomers of C17H25N, computed (isolated molecules, 298.15 K, from a machine-learned potential, ±1.2 kJ/mol)**

isomer	ΔH relative to the lowest isomer listed (kJ/mol)
NC[C@H]1C[C@H](C2CC2)CC[C@@H]1Cc1ccccc1	14
NC[C@H]1C[C@H](C2CC2)CC[C@H]1Cc1ccccc1	7
NC[C@H]1C[C@@H](C2CC2)CC[C@H]1Cc1ccccc1	6
NC[C@H]1C[C@@H](C2CC2)CC[C@@H]1Cc1ccccc1	0